**Isomers, calculated (isolated molecules, 298.15 K, machine-learned potential, ±1.2 kJ/mol)**

C20H33NO2:

isomer                                                              ΔH relative to the lowest isomer listed (kJ/mol)
C(=N/[C@@H]1COCC[C@H]2CCCO[C@@H]21)/[C@H]1CCC[C@@H]2CCCC[C@@H]21    0
C(=N/[C@@H]1COCC[C@@H]2CCCO[C@@H]21)/[C@H]1CCC[C@@H]2CCCC[C@@H]21   5
C(=N/[C@@H]1COCC[C@@H]2CCCO[C@@H]21)/[C@@H]1CCC[C@@H]2CCCC[C@@H]21  11
C(=N/[C@@H]1COCC[C@H]2CCCO[C@H]21)/[C@H]1CCC[C@H]2CCCC[C@H]21       37

C4H9FS:

isomer         ΔH relative to the lowest isomer listed (kJ/mol)
CCC[C@@H](F)S  0
CSCCCF         18
CCCSCF         20

C5H9ClOS:

isomer               ΔH relative to the lowest isomer listed (kJ/mol)
C[S@@](=O)C/C=C/CCl  0
C[S@@](=O)C/C=C\CCl  1